Calculated bonds broken and formed (gas phase, 298.15 K, bond dissociation enthalpies in kcal/mol, from a machine-learned potential, ±0.5 kcal/mol)

CSC1(C)CCC1 + C → CSC + CC1CCC1: ΔH 6.8 kcal/mol
  broken: S-C in CSC1(C)CCC1 73.0, C-H in C 104.7
  formed: S-C in CSC 72.8, C-H in CC1CCC1 98.1

COC(O)Cc1cccs1 + Cl → COC(O)CCl + c1ccsc1: ΔH 10.0 kcal/mol
  broken: C-C in COC(O)Cc1cccs1 110.2, Cl-H in Cl 103.0
  formed: C-Cl in COC(O)CCl 85.3, C-H in c1ccsc1 117.9

O=[N+]([O-])C(CO)OP(=O)(O)O + Cl → O=[N+]([O-])C(Cl)CO + O=P(O)(O)O: ΔH 4.8 kcal/mol
  broken: C-O in O=[N+]([O-])C(CO)OP(=O)(O)O 94.4, Cl-H in Cl 103.0
  formed: C-Cl in O=[N+]([O-])C(Cl)CO 77.9, O-H in O=P(O)(O)O 114.7